Bond lengths and angles (computed, gas phase, atoms numbered as in the SMILES, hydrogens last):

**O=C(O)C[C@H]1C[C@@H]1CCO**

{"bond": "O1=C2", "length_angstrom": 1.206}
{"bond": "C2-O3", "length_angstrom": 1.344}
{"bond": "C2-C4", "length_angstrom": 1.503}
{"bond": "C4-C5", "length_angstrom": 1.500}
{"bond": "C5-C6", "length_angstrom": 1.504}
{"bond": "C6-C7", "length_angstrom": 1.504}
{"bond": "C7-C8", "length_angstrom": 1.505}
{"bond": "C8-C9", "length_angstrom": 1.521}
{"bond": "C9-O10", "length_angstrom": 1.412}
{"bond": "C7-C5", "length_angstrom": 1.502}

{"angle": "O1-C2-O3", "value_degrees": 121.9}
{"angle": "O1-C2-C4", "value_degrees": 126.4}
{"angle": "O3-C2-C4", "value_degrees": 111.7}
{"angle": "C2-C4-C5", "value_degrees": 113.6}
{"angle": "C4-C5-C6", "value_degrees": 118.1}
{"angle": "C4-C5-C7", "value_degrees": 119.5}
{"angle": "C6-C5-C7", "value_degrees": 60.0}
{"angle": "C5-C6-C7", "value_degrees": 59.9}
{"angle": "C6-C7-C8", "value_degrees": 119.5}
{"angle": "C6-C7-C5", "value_degrees": 60.0}
{"angle": "C8-C7-C5", "value_degrees": 120.5}
{"angle": "C7-C8-C9", "value_degrees": 113.7}
{"angle": "C8-C9-O10", "value_degrees": 112.9}

**O=C(O)C[C@H]1C[C@H]1Cl**

{"bond": "O1=C2", "length_angstrom": 1.202}
{"bond": "C2-O3", "length_angstrom": 1.349}
{"bond": "C2-C4", "length_angstrom": 1.505}
{"bond": "C4-C5", "length_angstrom": 1.499}
{"bond": "C5-C6", "length_angstrom": 1.508}
{"bond": "C6-C7", "length_angstrom": 1.496}
{"bond": "C7-Cl8", "length_angstrom": 1.754}
{"bond": "C7-C5", "length_angstrom": 1.496}

{"angle": "O1-C2-O3", "value_degrees": 122.8}
{"angle": "O1-C2-C4", "value_degrees": 125.8}
{"angle": "O3-C2-C4", "value_degrees": 111.4}
{"angle": "C2-C4-C5", "value_degrees": 111.7}
{"angle": "C4-C5-C6", "value_degrees": 119.8}
{"angle": "C4-C5-C7", "value_degrees": 120.6}
{"angle": "C6-C5-C7", "value_degrees": 59.7}
{"angle": "C5-C6-C7", "value_degrees": 59.8}
{"angle": "C6-C7-Cl8", "value_degrees": 119.0}
{"angle": "C6-C7-C5", "value_degrees": 60.5}
{"angle": "Cl8-C7-C5", "value_degrees": 119.9}

**O=C(O)C[C@H]1C[C@H]1OC(F)(F)F**

{"bond": "O1=C2", "length_angstrom": 1.202}
{"bond": "C2-O3", "length_angstrom": 1.348}
{"bond": "C2-C4", "length_angstrom": 1.505}
{"bond": "C4-C5", "length_angstrom": 1.501}
{"bond": "C5-C6", "length_angstrom": 1.508}
{"bond": "C6-C7", "length_angstrom": 1.497}
{"bond": "C7-O8", "length_angstrom": 1.416}
{"bond": "O8-C9", "length_angstrom": 1.342}
{"bond": "C9-F10", "length_angstrom": 1.336}
{"bond": "C9-F11", "length_angstrom": 1.321}
{"bond": "C9-F12", "length_angstrom": 1.336}
{"bond": "C7-C5", "length_angstrom": 1.489}

{"angle": "O1-C2-O3", "value_degrees": 122.9}
{"angle": "O1-C2-C4", "value_degrees": 125.8}
{"angle": "O3-C2-C4", "value_degrees": 111.3}
{"angle": "C2-C4-C5", "value_degrees": 111.8}
{"angle": "C4-C5-C6", "value_degrees": 119.4}
{"angle": "C4-C5-C7", "value_degrees": 119.5}
{"angle": "C6-C5-C7", "value_degrees": 59.9}
{"angle": "C5-C6-C7", "value_degrees": 59.4}
{"angle": "C6-C7-O8", "value_degrees": 118.3}
{"angle": "C6-C7-C5", "value_degrees": 60.7}
{"angle": "O8-C7-C5", "value_degrees": 114.9}
{"angle": "C7-O8-C9", "value_degrees": 115.1}
{"angle": "O8-C9-F10", "value_degrees": 112.5}
{"angle": "O8-C9-F11", "value_degrees": 108.0}

**O=C(O)C[C@H]1C[C@@H]1OC(F)(F)F**

{"bond": "O1=C2", "length_angstrom": 1.201}
{"bond": "C2-O3", "length_angstrom": 1.349}
{"bond": "C2-C4", "length_angstrom": 1.506}
{"bond": "C4-C5", "length_angstrom": 1.499}
{"bond": "C5-C6", "length_angstrom": 1.507}
{"bond": "C6-C7", "length_angstrom": 1.487}
{"bond": "C7-O8", "length_angstrom": 1.415}
{"bond": "O8-C9", "length_angstrom": 1.342}
{"bond": "C9-F10", "length_angstrom": 1.319}
{"bond": "C9-F11", "length_angstrom": 1.337}
{"bond": "C9-F12", "length_angstrom": 1.338}
{"bond": "C7-C5", "length_angstrom": 1.494}

{"angle": "O1-C2-O3", "value_degrees": 122.9}
{"angle": "O1-C2-C4", "value_degrees": 125.9}
{"angle": "O3-C2-C4", "value_degrees": 111.2}
{"angle": "C2-C4-C5", "value_degrees": 112.3}
{"angle": "C4-C5-C6", "value_degrees": 120.4}
{"angle": "C4-C5-C7", "value_degrees": 119.0}
{"angle": "C6-C5-C7", "value_degrees": 59.4}
{"angle": "C5-C6-C7", "value_degrees": 59.9}
{"angle": "C6-C7-O8", "value_degrees": 115.1}
{"angle": "C6-C7-C5", "value_degrees": 60.7}
{"angle": "O8-C7-C5", "value_degrees": 118.6}
{"angle": "C7-O8-C9", "value_degrees": 114.6}
{"angle": "O8-C9-F10", "value_degrees": 108.2}
{"angle": "O8-C9-F11", "value_degrees": 112.9}

**O=C(O)C[C@H]1C[C@H]1Oc1ccccc1**

{"bond": "O1=C2", "length_angstrom": 1.204}
{"bond": "C2-O3", "length_angstrom": 1.347}
{"bond": "C2-C4", "length_angstrom": 1.505}
{"bond": "C4-C5", "length_angstrom": 1.502}
{"bond": "C5-C6", "length_angstrom": 1.510}
{"bond": "C6-C7", "length_angstrom": 1.488}
{"bond": "C7-O8", "length_angstrom": 1.397}
{"bond": "O8-C9", "length_angstrom": 1.370}
{"bond": "C9:C10", "length_angstrom": 1.395}
{"bond": "C10:C11", "length_angstrom": 1.385}
{"bond": "C11:C12", "length_angstrom": 1.394}
{"bond": "C12:C13", "length_angstrom": 1.387}
{"bond": "C13:C14", "length_angstrom": 1.395}
{"bond": "C7-C5", "length_angstrom": 1.505}
{"bond": "C14:C9", "length_angstrom": 1.390}

{"angle": "O1-C2-O3", "value_degrees": 122.6}
{"angle": "O1-C2-C4", "value_degrees": 126.0}
{"angle": "O3-C2-C4", "value_degrees": 111.3}
{"angle": "C2-C4-C5", "value_degrees": 112.4}
{"angle": "C4-C5-C6", "value_degrees": 119.2}
{"angle": "C4-C5-C7", "value_degrees": 119.7}
{"angle": "C6-C5-C7", "value_degrees": 59.2}
{"angle": "C5-C6-C7", "value_degrees": 60.2}
{"angle": "C6-C7-O8", "value_degrees": 114.5}
{"angle": "C6-C7-C5", "value_degrees": 60.6}
{"angle": "O8-C7-C5", "value_degrees": 118.9}
{"angle": "C7-O8-C9", "value_degrees": 116.6}
{"angle": "O8-C9-C10", "value_degrees": 115.5}
{"angle": "O8-C9-C14", "value_degrees": 123.9}

**O=C(O)C[C@H]1C[C@H]1S**

{"bond": "O1=C2", "length_angstrom": 1.202}
{"bond": "C2-O3", "length_angstrom": 1.350}
{"bond": "C2-C4", "length_angstrom": 1.504}
{"bond": "C4-C5", "length_angstrom": 1.499}
{"bond": "C5-C6", "length_angstrom": 1.498}
{"bond": "C6-C7", "length_angstrom": 1.507}
{"bond": "C7-S8", "length_angstrom": 1.780}
{"bond": "C7-C5", "length_angstrom": 1.508}

{"angle": "O1-C2-O3", "value_degrees": 122.5}
{"angle": "O1-C2-C4", "value_degrees": 126.2}
{"angle": "O3-C2-C4", "value_degrees": 111.2}
{"angle": "C2-C4-C5", "value_degrees": 112.0}
{"angle": "C4-C5-C6", "value_degrees": 119.9}
{"angle": "C4-C5-C7", "value_degrees": 121.3}
{"angle": "C6-C5-C7", "value_degrees": 60.2}
{"angle": "C5-C6-C7", "value_degrees": 60.2}
{"angle": "C6-C7-S8", "value_degrees": 116.8}
{"angle": "C6-C7-C5", "value_degrees": 59.6}
{"angle": "S8-C7-C5", "value_degrees": 122.4}